Isomers, calculated (isolated molecules, 298.15 K):

C12H21NO3S (±0.7 kcal/mol):

isomer: relative enthalpy (kcal/mol)
- COCN[C@H]1C[C@H]2CCOC[C@@H]2[C@H](C(C)=O)S1: 0.0
- O=S(=O)(C1CCCCC1)[C@H]1C[C@H](NO)[C@H]2C[C@H]21: 32.4

C10H10BF3O3 (±0.3 kcal/mol):

- OB(O)/C=C\OCc1ccc(C(F)(F)F)cc1: 0.0
- OB(O)/C=C/OCc1ccc(C(F)(F)F)cc1: 0.3

C10H15NO3 (±0.6 kcal/mol):

- CC(=O)C[C@H]1C(=O)NC(=O)[C@@H]1C(C)C: 0.0
- CC(=O)[C@H]1C(=O)NC(=O)[C@@H]1C(C)(C)C: 0.1
- CC(=O)N[C@H]1C[C@H](C(C)=O)CCC1=O: 10.5
- CC(=O)N[C@H]1CCC(=O)[C@H](C(C)=O)C1: 14.5
- O=C1NC(=O)[C@H](C2CCC2)[C@H]1CCO: 26.0
- CC(C)(C)[C@H]1C(=O)NC(=O)[C@@H]1[C@@H]1CO1: 30.4
- CC(=O)O[C@H]1CCN(C2CC2)C(=O)C1: 33.4
- COC[C@H]1C(=O)NC(=O)[C@@H]1C1CCC1: 36.0
- COC(=O)[C@H]1CCN(C2CC2)C(=O)C1: 38.8
- Nc1ccc(COCOCCO)cc1: 48.8
- COc1ccc(COCOCN)cc1: 57.6
- COCCOCOCc1ccncc1: 67.7

C13H16O (±0.2 kcal/mol):

- COC/C=C/C=C/c1ccc(C)cc1: 0.0
- COC/C=C\C=C\c1ccc(C)cc1: 1.4
- COC/C=C/C=C\c1ccc(C)cc1: 2.4
- COC/C=C\C=C/c1ccc(C)cc1: 4.1

C9H17FOS (±0.2 kcal/mol):

- C[C@H]1C[C@@H](C(C)(C)CF)SCO1: 0.0
- C[C@H]1C[C@H](C(C)(C)CF)SCO1: 3.6

C13H17NO2 (±0.7 kcal/mol):

- CO/C(Cc1ccc(C)cc1)=N/CC(C)=O: 0.0
- CC(=O)O/C=C/N(C)CCc1ccccc1: 6.3
- C=CCCOC(=N)Cc1ccc(OC)cc1: 19.5
- C=C[C@H](CCO)N/C=C\Oc1ccccc1: 34.3
- O=[N+]([O-])[C@@H]1CC[C@@H](Cc2ccccc2)CC1: 38.0

C17H31BN2O3 (±1 kcal/mol):

- C[C@H]([C@H]1CCC[C@@H](C(C)(C)C)C1)[C@H](O)Cc1c[nH]c(B(O)O)n1: 0.0
- C=C([C@H](C)N1CCC[C@@H]2[C@H](CC[C@H]2C)[C@H]1B(O)O)N1CCOC1: 62.3

C7H10O5 (±0.2 kcal/mol):

- CO[C@H](O)/C=C/C(=O)CC(=O)O: 0.0
- CO[C@H](O)/C=C\C(=O)CC(=O)O: 1.5